**Proton affinities of CCC1CCC(OC(C)=O)C1, computed (gas phase, 298.15 K, from a machine-learned potential, ±0.5 kcal/mol)**

ion formed	atom	proton affinity (kcal/mol)
CCC1CCC(OC(C)=[OH+])C1	O	203.3
CCC1CCC([OH+]C(C)=O)C1	O	185.8